## Conformers, calculated (gas phase, atoms numbered as in the SMILES, hydrogens last, machine-learned potential, ±0.1 kcal/mol)

### CN(C)[C@H]1CO[C@H](N)C1

conformer,shape,ΔE (kcal/mol)
1,C1-N2-C4-C5 62°; O6-C7-N8-H20 -60°,0.00
2,C1-N2-C4-C5 -62°; O6-C7-N8-H20 56°,0.74
3,C1-N2-C4-C5 73°; O6-C7-N8-H20 -54°,1.33
4,C1-N2-C4-C5 -175°; O6-C7-N8-H20 -179°,1.51
5,C1-N2-C4-C5 -73°; O6-C7-N8-H20 57°,2.24

### CN(C)[C@H]1CO[C@@H](N[N+](=O)[O-])C1

conformer,shape,ΔE (kcal/mol)
1,C1-N2-C4-C5 61°; O6-C7-N8-N9 -65°; C7-N8-N9-O10 149°,0.00
2,C1-N2-C4-C5 -177°; O6-C7-N8-N9 -161°; C7-N8-N9-O10 -26°,1.05
3,C1-N2-C4-C5 -176°; O6-C7-N8-N9 49°; C7-N8-N9-O10 -151°,1.27
4,C1-N2-C4-C5 -73°; O6-C7-N8-N9 -70°; C7-N8-N9-O10 -34°,2.45
5,C1-N2-C4-C5 62°; O6-C7-N8-N9 172°; C7-N8-N9-O10 26°,2.56

### CN(C)[C@H]1CO[C@H](OS(=O)(=O)O)C1

conformer,shape,ΔE (kcal/mol)
1,C1-N2-C4-C5 63°; O6-C7-O8-S9 63°; C7-O8-S9-O10 41°; O8-S9-O12-H24 56°; hydrogen bond O12-H···O6 1.96 Å,0.00
2,C1-N2-C4-C5 160°; O6-C7-O8-S9 64°; C7-O8-S9-O10 175°; O8-S9-O12-H24 55°; hydrogen bond O12-H···O6 1.95 Å,1.62
3,C1-N2-C4-C5 172°; O6-C7-O8-S9 65°; C7-O8-S9-O10 174°; O8-S9-O12-H24 52°; hydrogen bond O12-H···O6 1.92 Å,2.64
4,C1-N2-C4-C5 -178°; O6-C7-O8-S9 -46°; C7-O8-S9-O10 -42°; O8-S9-O12-H24 -52°; hydrogen bond O12-H···O6 1.88 Å,3.02
5,C1-N2-C4-C5 -176°; O6-C7-O8-S9 146°; C7-O8-S9-O10 40°; O8-S9-O12-H24 -77°,3.12